Electron affinities of radicals, computed (isolated molecules, 298.15 K, from a machine-learned potential, ±2 kJ/mol)

| radical | anion | electron affinity (kJ/mol) |
| --- | --- | --- |
| [CH2]C(=O)Oc1nc(SC)cs1 | [CH2-]C(=O)Oc1nc(SC)cs1 | 269 |
| [CH2]S(=O)(=O)c1nc(SC)cs1 | [CH2-]S(=O)(=O)c1nc(SC)cs1 | 268 |